Binding of pairs of molecules, calculated (isolated molecules, best geometry found, against the relaxed molecules far apart, from a machine-learned potential, ±0.004 eV):

| pair | binding energy (eV) |
| --- | --- |
| CC(=O)[O-] with CC(=O)O | 1.048 |